Bond dissociation enthalpies, computed (gas phase, 298.15 K, some bonds left out, from a machine-learned potential, ±0.5 kcal/mol)

CC(=O)CC#CCS:

bond: radicals formed | bond dissociation enthalpy (kcal/mol)
C-C: methyl radical ([CH3]) + O=[C]CC#CCS | 85.9
C-C: acetyl radical (C[C]=O) + [CH2]C#CCS | 71.3
C-C: [CH2]C(C)=O + [C]#CCS | 118.6
C-C: [C]#CCC(C)=O + [CH2]S | 117.3
C-S: [CH2]C#CCC(C)=O + sulfanyl radical ([SH]) | 61.8
C-H: [CH2]C(=O)CC#CCS + hydrogen atom ([H]) | 95.8
C-H: CC(=O)[CH]C#CCS + hydrogen atom ([H]) | 83.2
C-H: CC(=O)CC#C[CH]S + hydrogen atom ([H]) | 84.1
S-H: CC(=O)CC#CC[S] + hydrogen atom ([H]) | 87.6

C=Cc1c[nH]c(S)n1:

C-C: vinyl radical ([CH]=C) + Sc1n[c]c[nH]1 | 123.4
C-S: C=Cc1c[nH][c]n1 + sulfanyl radical ([SH]) | 91.5
C-H: [CH]=Cc1c[nH]c(S)n1 + hydrogen atom ([H]) | 112.7
C-H: C=[C]c1c[nH]c(S)n1 + hydrogen atom ([H]) | 106.9
C-H: C=Cc1[c][nH]c(S)n1 + hydrogen atom ([H]) | 119.7
N-H: C=CC1=C[N]C(S)=N1 + hydrogen atom ([H]) | 83.8
S-H: C=Cc1c[nH]c([S])n1 + hydrogen atom ([H]) | 75.5

CC(C)C(C)CCF:

C-C: methyl radical ([CH3]) + C[CH]C(C)CCF | 86.8
C-C: isopropyl radical (C[CH]C) + C[CH]CCF | 84.2
C-C: CC(C)[CH]CCF + methyl radical ([CH3]) | 86.9
C-C: C[CH]C(C)C + [CH2]CF | 87.0
C-C: [CH2]C(C)C(C)C + [CH2]F | 91.0
C-F: [CH2]CC(C)C(C)C + fluorine atom ([F]) | 112.9
C-H: [CH2]C(C)C(C)CCF + hydrogen atom ([H]) | 100.8
C-H: C[C](C)C(C)CCF + hydrogen atom ([H]) | 95.6
C-H: C[C](CCF)C(C)C + hydrogen atom ([H]) | 96.6
C-H: [CH2]C(CCF)C(C)C + hydrogen atom ([H]) | 100.5
C-H: CC(C)C(C)[CH]CF + hydrogen atom ([H]) | 99.8
C-H: CC(C)C(C)C[CH]F + hydrogen atom ([H]) | 98.9

OCCC=CCS:

C-O: hydroxyl radical ([OH]) + [CH2]CC=CCS | 95.6
C-C: [CH2]O + [CH2]C=CCS | 72.6
C-C: [CH2]CO + [CH]=CCS | 102.4
C-C: [CH]=CCCO + [CH2]S | 95.3
C-S: [CH2]C=CCCO + sulfanyl radical ([SH]) | 60.7
O-H: [O]CCC=CCS + hydrogen atom ([H]) | 105.8
C-H: O[CH]CC=CCS + hydrogen atom ([H]) | 95.2
C-H: OC[CH]C=CCS + hydrogen atom ([H]) | 87.3
C-H: OCC[C]=CCS + hydrogen atom ([H]) | 108.3
C-H: OCCC=[C]CS + hydrogen atom ([H]) | 109.2
C-H: OCCC=C[CH]S + hydrogen atom ([H]) | 84.2
S-H: OCCC=CC[S] + hydrogen atom ([H]) | 87.4

SC1CCN=N1:

C-S: sulfanyl radical ([SH]) + [CH]1CCN=N1 | 59.8
S-H: [S]C1CCN=N1 + hydrogen atom ([H]) | 87.9
C-H: S[C]1CCN=N1 + hydrogen atom ([H]) | 79.1
C-H: SC1[CH]CN=N1 + hydrogen atom ([H]) | 97.4
C-H: SC1C[CH]N=N1 + hydrogen atom ([H]) | 85.6

Cc1cncn1CCO:

C-C: methyl radical ([CH3]) + OCCn1[c]cnc1 | 111.5
C-C: [CH2]n1cncc1C + [CH2]O | 81.5
C-O: [CH2]Cn1cncc1C + hydroxyl radical ([OH]) | 95.7
C-H: [CH2]c1cncn1CCO + hydrogen atom ([H]) | 87.7
C-H: Cc1[c]ncn1CCO + hydrogen atom ([H]) | 117.2
C-H: Cc1cn[c]n1CCO + hydrogen atom ([H]) | 116.3
C-H: Cc1cncn1[CH]CO + hydrogen atom ([H]) | 95.4
C-H: Cc1cncn1C[CH]O + hydrogen atom ([H]) | 95.3
O-H: Cc1cncn1CC[O] + hydrogen atom ([H]) | 107.0